Proton affinities, computed (isolated molecules, 298.15 K, ±0.02 eV)

OB(O)C1=CC(c2ccccc2)C1

ion formed: atom; proton affinity (eV)
- OB([OH2+])C1=CC(c2ccccc2)C1: O; 8.007

OB(O)C1C=C(c2ccncc2)C1

- OB(O)C1C=C(c2cc[nH+]cc2)C1: N; 9.978
- OB([OH2+])C1C=C(c2ccncc2)C1: O; 8.000

OB(O)C1C=CC1

- OB([OH2+])C1C=CC1: O; 8.054

OC1=CCC1

- [OH2+]C1=CCC1: O; 7.611

OCC1=CCC1

- [OH2+]CC1=CCC1: O; 8.211

OCCC1C=C(Br)C1

- [OH2+]CCC1C=C(Br)C1: O; 8.407

OCCC1C=C(OC(F)(F)F)C1

- [OH2+]CCC1C=C(OC(F)(F)F)C1: O; 8.430
- OCCC1C=C([OH+]C(F)(F)F)C1: O; 7.237

OCCC1C=C(Oc2ccccc2)C1

- OCCC1C=C([OH+]c2ccccc2)C1: O; 8.234

OCCC1C=C(c2cccs2)C1

- [OH2+]CCC1C=C(c2cccs2)C1: O; 8.740